Calculated vibrations (isolated molecules, harmonic)

CN(C)C[P@@H]O, C3H10NOP:

Harmonic vibrations (cm^-1): 72, 128, 217, 248, 260, 352, 386, 401, 458, 672, 708, 753, 844, 875, 964, 990, 1052, 1068, 1123, 1159, 1191, 1203, 1276, 1300, 1344, 1444, 1456, 1480, 1495, 1505, 1510, 1519, 2320, 2963, 2967, 2976, 3082, 3084, 3092, 3131, 3139, 3565
Zero-point energy: 3.705 eV
Entropy at 298.15 K (vibrations below 60 cm^-1 counted as 60): 358.9 J/(mol K)
Rotational constants (GHz): 4.977, 1.704, 1.650

CCNS(=O)(=O)c1cccc(OC)c1, C9H13NO3S:

Harmonic vibrations (cm^-1): 24, 52, 72, 101, 127, 139, 171, 216, 253, 265, 277, 292, 316, 358, 387, 450, 452, 474, 526, 564, 580, 612, 631, 700, 705, 808, 815, 866, 884, 896, 922, 964, 997, 1010, 1079, 1094, 1096, 1126, 1148, 1170, 1177, 1182, 1202, 1217, 1290, 1303, 1310, 1360, 1379, 1400, 1423, 1452, 1459, 1484, 1503, 1508, 1508, 1516, 1523, 1531, 1629, 1647, 3013, 3027, 3044, 3097, 3108, 3126, 3139, 3164, 3194, 3210, 3220, 3226, 3560
Zero-point energy: 5.936 eV
Entropy at 298.15 K (vibrations below 60 cm^-1 counted as 60): 494.2 J/(mol K)
Rotational constants (GHz): 0.944, 0.380, 0.361

[SiH3]CO[SiH2]Cl, CH7ClOSi2:

Harmonic vibrations (cm^-1): 26, 79, 130, 161, 203, 309, 514, 542, 577, 652, 744, 771, 830, 871, 912, 940, 959, 968, 975, 1120, 1258, 1323, 1480, 2252, 2268, 2273, 2275, 2323, 3008, 3059
Zero-point energy: 2.096 eV
Entropy at 298.15 K (vibrations below 60 cm^-1 counted as 60): 376.0 J/(mol K)
Rotational constants (GHz): 6.126, 0.959, 0.871

CN(C)[C@@]1(C=O)CCCCN1, C8H16N2O:

Harmonic vibrations (cm^-1): 74, 83, 126, 188, 228, 236, 253, 256, 291, 331, 356, 399, 410, 445, 470, 496, 546, 596, 755, 785, 838, 864, 892, 936, 952, 997, 1007, 1040, 1074, 1081, 1104, 1125, 1137, 1166, 1182, 1194, 1208, 1265, 1278, 1303, 1322, 1326, 1368, 1376, 1386, 1394, 1416, 1439, 1470, 1472, 1486, 1489, 1491, 1505, 1508, 1516, 1520, 1530, 1776, 2898, 2964, 2970, 2974, 3037, 3047, 3052, 3077, 3084, 3088, 3088, 3097, 3109, 3120, 3158, 3503
Zero-point energy: 6.573 eV
Entropy at 298.15 K (vibrations below 60 cm^-1 counted as 60): 429.0 J/(mol K)
Rotational constants (GHz): 1.584, 0.971, 0.819

CS/C=C/OC(F)(F)F, C4H5F3OS:

Harmonic vibrations (cm^-1): 43, 64, 109, 115, 172, 205, 293, 310, 365, 455, 521, 606, 628, 706, 736, 811, 860, 910, 949, 978, 999, 1154, 1215, 1220, 1289, 1315, 1357, 1370, 1475, 1490, 1665, 3050, 3142, 3152, 3200, 3245
Zero-point energy: 2.490 eV
Entropy at 298.15 K (vibrations below 60 cm^-1 counted as 60): 412.4 J/(mol K)
Rotational constants (GHz): 3.561, 0.609, 0.587

CS/C=C\OC(F)(F)F, C4H5F3OS:

Harmonic vibrations (cm^-1): 13, 27, 79, 107, 168, 203, 238, 416, 441, 477, 556, 620, 627, 684, 718, 750, 798, 876, 921, 980, 1010, 1092, 1208, 1236, 1272, 1322, 1360, 1387, 1480, 1493, 1689, 3053, 3145, 3155, 3204, 3239
Zero-point energy: 2.482 eV
Entropy at 298.15 K (vibrations below 60 cm^-1 counted as 60): 415.1 J/(mol K)
Rotational constants (GHz): 3.817, 0.577, 0.552